Calculated isomers of C12H11FO4 (isolated molecules, 298.15 K, ±1.1 kJ/mol):

isomer,ΔH relative to the lowest isomer listed (kJ/mol)
CC(=O)O/C(O)=C\C(=O)Cc1ccc(F)cc1,36.4
CC(=O)O/C(O)=C/C(=O)Cc1ccc(F)cc1,0.0